# Computed conformers of CO[C@](C)(O)C#N (gas phase, atoms numbered as in the SMILES, hydrogens last, ±0.1 kcal/mol)

| conformer | shape | ΔE (kcal/mol) |
| --- | --- | --- |
| 1 | C1-O2-C3-C4 -176°; O2-C3-O5-H14 70° | 0.00 |
| 2 | C1-O2-C3-C4 54°; O2-C3-O5-H14 -58° | 1.23 |
| 3 | C1-O2-C3-C4 -63°; O2-C3-O5-H14 -47° | 1.26 |
| 4 | C1-O2-C3-C4 59°; O2-C3-O5-H14 168° | 4.66 |